**Conformers (calculated, isolated molecules, atoms numbered as in the SMILES, hydrogens last, ±0.004 eV)**

COC(=O)N1C[C@H](CN)CC1=O:

conformer: shape | ΔE (eV)
- 1: C1-O2-C3-O4 -1°; O2-C3-N5-C6 179°; C6-C7-C8-N9 -178°; C7-C8-N9-H21 -72° | 0.000
- 2: C1-O2-C3-O4 1°; O2-C3-N5-C6 -178°; C6-C7-C8-N9 59°; C7-C8-N9-H21 69° | 0.006

COC(=O)N1C[C@H](Cc2ccccc2)CC1=O:

- 1: C1-O2-C3-O4 -1°; O2-C3-N5-C6 180°; C6-C7-C8-C9 65°; C7-C8-C9-C10 74° | 0.000
- 2: C1-O2-C3-O4 -1°; O2-C3-N5-C6 179°; C6-C7-C8-C9 -178°; C7-C8-C9-C10 -76° | 0.002
- 3: C1-O2-C3-O4 1°; O2-C3-N5-C6 -179°; C6-C7-C8-C9 62°; C7-C8-C9-C10 -100° | 0.005
- 4: C1-O2-C3-O4 1°; O2-C3-N5-C6 -179°; C6-C7-C8-C9 180°; C7-C8-C9-C10 -74° | 0.009
- 5: C1-O2-C3-O4 1°; O2-C3-N5-C6 180°; C6-C7-C8-C9 -64°; C7-C8-C9-C10 -89° | 0.027

COC(=O)N1C[C@H](F)CC1=O:

- 1: C1-O2-C3-O4 -1°; O2-C3-N5-C6 178° | 0.000
- 2: C1-O2-C3-O4 1°; O2-C3-N5-C6 -180° | 0.059
- 3: C1-O2-C3-O4 -1°; O2-C3-N5-C6 -1° | 0.075
- 4: C1-O2-C3-O4 0°; O2-C3-N5-C6 0° | 0.132
- 5: C1-O2-C3-O4 154°; O2-C3-N5-C6 162° | 0.302

COC(=O)N1C[C@H](N(C)C)CC1=O:

- 1: C1-O2-C3-O4 1°; O2-C3-N5-C6 -179°; C6-C7-N8-C9 -178° | 0.000
- 2: C1-O2-C3-O4 -1°; O2-C3-N5-C6 179°; C6-C7-N8-C9 72° | 0.046
- 3: C1-O2-C3-O4 -1°; O2-C3-N5-C6 179°; C6-C7-N8-C9 -63° | 0.060
- 4: C1-O2-C3-O4 0°; O2-C3-N5-C6 -1°; C6-C7-N8-C9 61° | 0.077
- 5: C1-O2-C3-O4 1°; O2-C3-N5-C6 -178°; C6-C7-N8-C9 163° | 0.096

COC(=O)N1C[C@H](N)CC1=O:

- 1: C1-O2-C3-O4 0°; O2-C3-N5-C6 178°; C6-C7-N8-H18 -174° | 0.000
- 2: C1-O2-C3-O4 -1°; O2-C3-N5-C6 179°; C6-C7-N8-H18 60° | 0.020
- 3: C1-O2-C3-O4 1°; O2-C3-N5-C6 -179°; C6-C7-N8-H18 66° | 0.024
- 4: C1-O2-C3-O4 1°; O2-C3-N5-C6 -179°; C6-C7-N8-H18 65° | 0.029
- 5: C1-O2-C3-O4 0°; O2-C3-N5-C6 -1°; C6-C7-N8-H18 -173° | 0.081